Conformers, computed (isolated molecules, atoms numbered as in the SMILES, hydrogens last, from a machine-learned potential, ±0.1 kcal/mol)

C=CCC(=O)CCC(=O)C(F)(F)F:

| conformer | shape | relative energy (kcal/mol) |
| --- | --- | --- |
| 1 | C1-C2-C3-C4 -128°; C2-C3-C4-O5 -16°; C3-C4-C6-C7 166°; C4-C6-C7-C8 -67°; C6-C7-C8-O9 -11° | 0.00 |
| 2 | C1-C2-C3-C4 118°; C2-C3-C4-O5 96°; C3-C4-C6-C7 170°; C4-C6-C7-C8 -67°; C6-C7-C8-O9 -13° | 0.07 |
| 3 | C1-C2-C3-C4 115°; C2-C3-C4-O5 95°; C3-C4-C6-C7 180°; C4-C6-C7-C8 68°; C6-C7-C8-O9 15° | 0.14 |
| 4 | C1-C2-C3-C4 -112°; C2-C3-C4-O5 137°; C3-C4-C6-C7 -168°; C4-C6-C7-C8 66°; C6-C7-C8-O9 14° | 0.48 |
| 5 | C1-C2-C3-C4 113°; C2-C3-C4-O5 90°; C3-C4-C6-C7 172°; C4-C6-C7-C8 178°; C6-C7-C8-O9 0° | 0.96 |

C=CCC(=O)CCC(=O)C(N)=O:

| conformer | shape | relative energy (kcal/mol) |
| --- | --- | --- |
| 1 | C1-C2-C3-C4 130°; C2-C3-C4-O5 16°; C3-C4-C6-C7 -162°; C4-C6-C7-C8 65°; C6-C7-C8-O9 8° | 0.00 |
| 2 | C1-C2-C3-C4 -120°; C2-C3-C4-O5 -105°; C3-C4-C6-C7 -165°; C4-C6-C7-C8 66°; C6-C7-C8-O9 5° | 0.12 |
| 3 | C1-C2-C3-C4 116°; C2-C3-C4-O5 94°; C3-C4-C6-C7 175°; C4-C6-C7-C8 67°; C6-C7-C8-O9 21° | 0.17 |
| 4 | C1-C2-C3-C4 -129°; C2-C3-C4-O5 -4°; C3-C4-C6-C7 -172°; C4-C6-C7-C8 67°; C6-C7-C8-O9 10° | 0.33 |
| 5 | C1-C2-C3-C4 125°; C2-C3-C4-O5 -4°; C3-C4-C6-C7 153°; C4-C6-C7-C8 -66°; C6-C7-C8-O9 0° | 0.33 |

C=CCC(=O)CCC(=O)C=O:

| conformer | shape | relative energy (kcal/mol) |
| --- | --- | --- |
| 1 | C1-C2-C3-C4 129°; C2-C3-C4-O5 13°; C3-C4-C6-C7 -165°; C4-C6-C7-C8 65°; C6-C7-C8-O9 10° | 0.00 |
| 2 | C1-C2-C3-C4 118°; C2-C3-C4-O5 94°; C3-C4-C6-C7 173°; C4-C6-C7-C8 -64°; C6-C7-C8-O9 -21° | 0.08 |
| 3 | C1-C2-C3-C4 -127°; C2-C3-C4-O5 5°; C3-C4-C6-C7 -157°; C4-C6-C7-C8 66°; C6-C7-C8-O9 4° | 0.36 |
| 4 | C1-C2-C3-C4 -11°; C2-C3-C4-O5 100°; C3-C4-C6-C7 179°; C4-C6-C7-C8 -64°; C6-C7-C8-O9 -25° | 0.37 |
| 5 | C1-C2-C3-C4 109°; C2-C3-C4-O5 -133°; C3-C4-C6-C7 174°; C4-C6-C7-C8 -63°; C6-C7-C8-O9 -25° | 0.54 |